# Enthalpies of isomers, calculated (isolated molecules, 298.15 K, from a machine-learned potential, ±0.01 eV)

## C4H8BNO4

isomer: enthalpy above the lowest of these (eV)
- N#C[C@@H](O)[C@@H](O)CB(O)O: 0.000
- N#C[C@@H](O)[C@H](O)CB(O)O: 0.001

## C10H10N2O

- CO[N@@]1C[C@@H]1c1ccc(C#N)cc1: 0.000
- CO[N@@]1C[C@H]1c1ccc(C#N)cc1: 0.086

## C9H14N2O2

- N#C[C@@H]1C[C@@H](C(N)=O)CC[C@@H]1CO: 0.000
- N#C[C@@H]1C[C@H](C(N)=O)CC[C@H]1CO: 0.051
- N#C[C@@H]1C[C@@H](C(N)=O)CC[C@H]1CO: 0.078
- N#C[C@@H]1C[C@H](C(N)=O)CC[C@@H]1CO: 0.157

## C8H10O2

- C#CCOC(=O)/C=C/CC: 0.000
- C#CCOC(=O)/C=C\CC: 0.090

## C9H12F2O

- C=C[C@@H](C=O)C[C@H](C=C)C(F)F: 0.000
- C=C[C@@H](C=O)C[C@@H](C=C)C(F)F: 0.004

## C8H13ClN2O3

- CC(=O)N[C@@]1(C(N)=O)C[C@H](C)O[C@H]1Cl: 0.000
- CC(=O)N[C@@]1(C(N)=O)C[C@@H](C)O[C@H]1Cl: 0.001
- CC(=O)N[C@@]1(C(N)=O)C[C@H](C)O[C@@H]1Cl: 0.057
- CC(=O)N[C@@]1(C(N)=O)C[C@@H](C)O[C@@H]1Cl: 0.086